Computed bonds broken and formed (gas phase, 298.15 K, bond dissociation enthalpies in kcal/mol, from a machine-learned potential, ±0.5 kcal/mol)

FC(F)c1nncs1 + hydrogen fluoride, F → FC(F)(F)c1nncs1 + hydrogen, [H][H]; broken C-H in FC(F)c1nncs1 103.6, F-H in hydrogen fluoride, F 136.3; formed C-F in FC(F)(F)c1nncs1 124.7, H-H in hydrogen, [H][H] 104.1; ΔH 239.9 - 228.8 = 11.1 kcal/mol

CCN1CCC(C(F)(F)F)CC1=O + hydrogen, [H][H] → O=C1CC(C(F)(F)F)CCN1 + ethane, CC; broken N-C in CCN1CCC(C(F)(F)F)CC1=O 93.7, H-H in hydrogen, [H][H] 104.1; formed N-H in O=C1CC(C(F)(F)F)CCN1 108.4, C-H in ethane, CC 101.0; ΔH 197.8 - 209.4 = -11.6 kcal/mol

Cn1ncc(N)n1 + chlorine, ClCl → Cn1ncc(Cl)n1 + NCl; broken C-N in Cn1ncc(N)n1 110.3, Cl-Cl in chlorine, ClCl 57.8; formed C-Cl in Cn1ncc(Cl)n1 100.6, N-Cl in NCl 61.3; ΔH 168.1 - 161.9 = 6.2 kcal/mol